# Calculated conformers (isolated molecules, atoms numbered as in the SMILES, hydrogens last, from a machine-learned potential, ±0.1 kcal/mol)

## C[Si](C)(C)/C=C/C=C\S

conformer: shape | relative energy (kcal/mol)
1: C1-Si2-C5-C6 -120°; C5-C6-C7-C8 179°; C7-C8-S9-H23 -1° | 0.00
2: C1-Si2-C5-C6 -59°; C5-C6-C7-C8 179°; C7-C8-S9-H23 178° | 0.62
3: C1-Si2-C5-C6 -117°; C5-C6-C7-C8 28°; C7-C8-S9-H23 166° | 1.91
4: C1-Si2-C5-C6 -2°; C5-C6-C7-C8 42°; C7-C8-S9-H23 6° | 2.48

## C[Si](C)(C)/C=C\C=C/S

1: C1-Si2-C5-C6 -61°; C5-C6-C7-C8 -180°; C7-C8-S9-H23 -179° | 0.00
2: C1-Si2-C5-C6 -178°; C5-C6-C7-C8 175°; C7-C8-S9-H23 -6° | 0.57
3: C1-Si2-C5-C6 -10°; C5-C6-C7-C8 -65°; C7-C8-S9-H23 -2° | 2.98
4: C1-Si2-C5-C6 -7°; C5-C6-C7-C8 -64°; C7-C8-S9-H23 -169° | 3.69

## C[Si](C)(C)/C=C\C=C/[N+](=O)[O-]

1: C1-Si2-C5-C6 -60°; C5-C6-C7-C8 179°; C7-C8-N9-O10 -176° | 0.00
2: C1-Si2-C5-C6 139°; C5-C6-C7-C8 64°; C7-C8-N9-O10 -141° | 4.51